Bond dissociation enthalpies of CSc1ccc(Br)nn1, calculated (gas phase, 298.15 K, machine-learned potential, ±2 kJ/mol)

bond: radicals formed; bond dissociation enthalpy (kJ/mol)
- C-S: [CH3] + [S]c1ccc(Br)nn1; 316.0
- C-S: C[S] + Brc1cc[c]nn1; 362.0
- C-Br: CSc1cc[c]nn1 + [Br]; 325.1
- C-H: [CH2]Sc1ccc(Br)nn1 + [H]; 399.6
- C-H: CSc1[c]cc(Br)nn1 + [H]; 467.9
- C-H: CSc1c[c]c(Br)nn1 + [H]; 471.9